A relaxed molecule, computed positions (Å). Atoms in no particular order

atom x y z
N1 2.358 -4.376 2.591
C2 0.816 -0.825 0.931
C3 0.713 1.151 -0.899
C4 2.339 -2.710 0.827
H5 3.136 -3.238 0.321
C6 1.839 -1.530 0.295
H7 -4.364 1.703 -3.369
H8 2.808 -4.994 1.938
C9 -2.900 3.317 -3.070
C10 0.310 0.411 0.361
C11 0.794 -2.524 2.661
H12 -0.493 -0.822 2.636
C13 -1.499 2.416 -1.443
H14 0.491 0.641 -1.836
H15 -1.150 4.390 -2.228
S16 -2.664 1.173 -1.702
C17 -0.621 1.322 0.709
C18 -0.370 2.214 -0.490
H19 0.388 -2.909 3.587
H20 0.065 3.186 -0.251
C21 1.822 -3.223 2.017
C22 -3.489 2.099 -2.885
H23 2.249 -1.149 -0.631
H24 -3.267 4.056 -3.765
C25 0.303 -1.347 2.125
H26 1.736 1.528 -0.919
H27 -1.314 1.411 1.533
H28 1.724 -4.873 3.193
C29 -1.759 3.498 -2.240

Bonds of each atom but hydrogen, with their lengths:
N1: H8 1.005, C21 1.395, H28 1.006
C2: C6 1.396, C10 1.452, C25 1.400
C3: C10 1.516, H14 1.090, C18 1.572, H26 1.090
C4: H5 1.082, C6 1.388, C21 1.395
C6: C2 1.396, C4 1.388, H23 1.082
C9: C22 1.366, H24 1.079, C29 1.423
C10: C2 1.452, C3 1.516, C17 1.348
C11: H19 1.082, C21 1.400, C25 1.383
C13: S16 1.723, C18 1.491, C29 1.369
S16: C13 1.723, C22 1.714
C17: C10 1.348, C18 1.515, H27 1.080
C18: C3 1.572, C13 1.491, C17 1.515, H20 1.091
C21: N1 1.395, C4 1.395, C11 1.400
C22: H7 1.075, C9 1.366, S16 1.714
C25: C2 1.400, C11 1.383, H12 1.082
C29: C9 1.423, C13 1.369, H15 1.080

Double bond: C10=C17
Aromatic bonds: C2:C6, C2:C25, C4:C6, C4:C21, C9:C22, C9:C29, C11:C21, C11:C25, C13:S16, C13:C29, S16:C22

C18 [C@H]: H20, C13, C3 anticlockwise seen from C17

SMILES: Nc1ccc(C2=C[C@H](c3cccs3)C2)cc1

Atoms in the order of the SMILES: N1, C21, C11, C25, C2, C10, C17, C18, C13, C29, C9, C22, S16, C3, C6, C4